**Bond strengths, calculated (gas phase, 298.15 K, from a machine-learned potential, ±0.02 eV)**

CCN(C(=O)O)C(=O)O:

bond,radicals formed,bond dissociation enthalpy (eV)
C-C,methyl radical ([CH3]) + [CH2]N(C(=O)O)C(=O)O,3.816
C-N,ethyl radical ([CH2]C) + O=C(O)[N]C(=O)O,4.529
C-N,CC[N]C(=O)O + O=[C]O,4.444
C-O,CCN([C]=O)C(=O)O + hydroxyl radical ([OH]),4.775
C-H,[CH2]CN(C(=O)O)C(=O)O + hydrogen atom ([H]),4.473
C-H,C[CH]N(C(=O)O)C(=O)O + hydrogen atom ([H]),4.358
O-H,CCN(C([O])=O)C(=O)O + hydrogen atom ([H]),4.893

CCN(C(=O)O)c1ccc(C)cc1:

bond,radicals formed,bond dissociation enthalpy (eV)
C-C,methyl radical ([CH3]) + [CH2]N(C(=O)O)c1ccc(C)cc1,3.666
C-N,ethyl radical ([CH2]C) + Cc1ccc([N]C(=O)O)cc1,3.434
C-N,CC[N]c1ccc(C)cc1 + O=[C]O,3.679
C-O,CCN([C]=O)c1ccc(C)cc1 + hydroxyl radical ([OH]),4.622
C-N,CC[N]C(=O)O + Cc1cc[c]cc1,4.521
C-C,CCN(C(=O)O)c1cc[c]cc1 + methyl radical ([CH3]),4.496
C-H,[CH2]CN(C(=O)O)c1ccc(C)cc1 + hydrogen atom ([H]),4.450
C-H,C[CH]N(C(=O)O)c1ccc(C)cc1 + hydrogen atom ([H]),4.093
O-H,CCN(C([O])=O)c1ccc(C)cc1 + hydrogen atom ([H]),4.669
C-H,CCN(C(=O)O)c1[c]cc(C)cc1 + hydrogen atom ([H]),4.878
C-H,CCN(C(=O)O)c1c[c]c(C)cc1 + hydrogen atom ([H]),4.885
C-H,[CH2]c1ccc(N(CC)C(=O)O)cc1 + hydrogen atom ([H]),3.903

CCN(C(=O)O)c1ccc(Cl)cc1:

bond,radicals formed,bond dissociation enthalpy (eV)
C-C,methyl radical ([CH3]) + [CH2]N(C(=O)O)c1ccc(Cl)cc1,3.675
C-N,ethyl radical ([CH2]C) + O=C(O)[N]c1ccc(Cl)cc1,3.465
C-N,CC[N]c1ccc(Cl)cc1 + O=[C]O,3.672
C-O,CCN([C]=O)c1ccc(Cl)cc1 + hydroxyl radical ([OH]),4.623
C-N,CC[N]C(=O)O + Clc1cc[c]cc1,4.521
C-Cl,CCN(C(=O)O)c1cc[c]cc1 + chlorine atom ([Cl]),4.207
C-H,[CH2]CN(C(=O)O)c1ccc(Cl)cc1 + hydrogen atom ([H]),4.447
C-H,C[CH]N(C(=O)O)c1ccc(Cl)cc1 + hydrogen atom ([H]),4.098
O-H,CCN(C([O])=O)c1ccc(Cl)cc1 + hydrogen atom ([H]),4.686
C-H,CCN(C(=O)O)c1[c]cc(Cl)cc1 + hydrogen atom ([H]),4.875
C-H,CCN(C(=O)O)c1c[c]c(Cl)cc1 + hydrogen atom ([H]),4.964

CCN(C(=O)O)c1ccc(F)cc1:

bond,radicals formed,bond dissociation enthalpy (eV)
C-C,methyl radical ([CH3]) + [CH2]N(C(=O)O)c1ccc(F)cc1,3.673
C-N,ethyl radical ([CH2]C) + O=C(O)[N]c1ccc(F)cc1,3.459
C-N,CC[N]c1ccc(F)cc1 + O=[C]O,3.680
C-O,CCN([C]=O)c1ccc(F)cc1 + hydroxyl radical ([OH]),4.640
C-N,CC[N]C(=O)O + Fc1cc[c]cc1,4.525
C-F,CCN(C(=O)O)c1cc[c]cc1 + fluorine atom ([F]),5.487
C-H,[CH2]CN(C(=O)O)c1ccc(F)cc1 + hydrogen atom ([H]),4.451
C-H,C[CH]N(C(=O)O)c1ccc(F)cc1 + hydrogen atom ([H]),4.097
O-H,CCN(C([O])=O)c1ccc(F)cc1 + hydrogen atom ([H]),4.685
C-H,CCN(C(=O)O)c1[c]cc(F)cc1 + hydrogen atom ([H]),4.899
C-H,CCN(C(=O)O)c1c[c]c(F)cc1 + hydrogen atom ([H]),4.997